## Geometry, calculated (gas phase, Å, at the energy minimum)

23
C11H8ClF3
C 0.8979 -0.2935 -0.0230
H 0.9484 2.6930 -2.9270
C 0.6799 1.8281 -2.3328
F -0.2934 -3.2172 2.6384
C 0.5274 1.9857 -1.0105
H -1.6311 0.4867 2.7904
Cl 1.7948 0.2420 -4.2004
C -0.9242 0.2702 2.0028
C 0.6324 -1.2434 0.9520
H 0.6126 2.9943 -0.6226
H -1.1412 2.1812 1.0630
C -0.6473 1.2194 1.0289
H -1.3550 -0.0020 -2.3337
C 0.4980 0.5825 -3.0873
C 0.2513 0.9450 -0.0048
F -1.8197 -1.9326 3.4549
H 1.1364 -2.1984 0.9319
C -0.5479 -1.9682 3.0402
C -0.5510 -0.2334 -3.0167
C -0.2859 -0.9636 1.9590
F 0.2158 -1.7436 4.1203
H -0.6154 -1.1232 -3.6231
H 1.6174 -0.5089 -0.7999
SMILES: C=C(Cl)/C=C\c1ccc(C(F)(F)F)cc1

20
C10H8Cl2
H -2.6830 -0.2225 3.1399
C -3.1069 0.6091 1.2131
Cl 3.8306 -1.3294 0.0929
C 2.9327 -0.5639 -1.1812
C -2.6266 0.9038 -0.0585
Cl -4.7401 1.0074 1.6186
H -0.9600 0.8158 -1.3751
H -3.2749 1.3788 -0.7796
C -2.2949 -0.0007 2.1571
H 4.5603 -0.6246 -2.5282
C -0.9865 -0.3174 1.8162
H -0.3489 -0.7941 2.5489
C -1.3191 0.5817 -0.3831
H 1.0544 0.2753 -1.7397
C 1.5554 -0.1980 -0.9041
C 3.5348 -0.3417 -2.3547
C 0.9125 -0.4003 0.2565
H 2.9812 0.1336 -3.1513
H 1.4525 -0.8766 1.0655
C -0.4736 -0.0360 0.5468
SMILES: C=C(Cl)/C=C/c1ccc(Cl)cc1

16
C6H7FO2
C -0.4086 -0.9917 -0.5827
H 2.4383 3.1032 0.1175
H -2.3857 -3.5207 -0.6839
O -1.3684 -1.8506 -0.2046
C -1.6040 -2.9173 -1.1295
H -1.9227 -2.5194 -2.0894
H -0.6980 -3.5006 -1.2699
C 0.6820 1.0292 0.2262
C -0.2322 0.0728 0.4257
F 0.1613 2.0849 2.2592
H -0.8536 0.0474 1.3075
C 0.9300 2.1100 1.1554
C 1.8254 3.0844 1.0033
H 1.9415 3.8521 1.7511
H 1.2810 1.0106 -0.6746
O 0.2139 -1.0942 -1.6114
SMILES: C=C(F)/C=C/C(=O)OC